**Electron affinities of radicals (calculated, isolated molecules, 298.15 K, from a machine-learned potential, ±2 kJ/mol)**

radical: anion | electron affinity (kJ/mol)
- C1CSC2CC[N]C2C1: C1CSC2CC[N-]C2C1 | 94.0